Reaction energies, computed (gas phase, 298.15 K, ±0.8 kcal/mol)

reaction	type	heat of reaction (kcal/mol)	ΔG (kcal/mol)
FC(F)(F)c1cccc(C2CC2)c1 + ClCl (chlorine) -> FC(F)(F)c1cccc(C2CC2Cl)c1 + Cl (hydrogen chloride)	chlorination of a saturated carbon	-26.9	-26.4
FC(F)(F)c1cccc(C2CCC2)c1 + ClCl (chlorine) -> FC(F)(F)c1cccc(C2CCC2Cl)c1 + Cl (hydrogen chloride)	chlorination of a saturated carbon	-32.5	-31.7